Binding of pairs of molecules (computed, isolated molecules, best geometry found, against the relaxed molecules far apart, ±0.4 kJ/mol)

| pair | binding energy (kJ/mol) |
| --- | --- |
| C#CC/C=N/O with ethylene (C=C) | 17 |
| C[C@@H](O)S with ammonia (N) | 35 |